Boat cut from different solids and heated, 1.5 ps at each temperature, calculated:

cut from,atoms,300 K,700 K,1100 K,1600 K,2200 K
calcium oxide,Ca17O17,bends but holds,bends but holds,holds its shape,bends but holds,bends but holds
table salt,Na17Cl17,loses its shape without heat,loses its shape without heat,loses its shape without heat,loses its shape without heat,loses its shape without heat
gold,Au34,loses its shape without heat,loses its shape without heat,loses its shape without heat,loses its shape without heat,loses its shape without heat
potassium bromide,K12Br12,bends but holds,bends but holds,rearranges,rearranges,loses its order and draws into a ball
silicon,H26Si20,holds its shape,holds its shape,bends but holds,bends but holds,bends but holds
table salt,Na12Cl12,loses its shape without heat,loses its shape without heat,loses its shape without heat,loses its shape without heat,loses its shape without heat
silver chloride,Ag13Cl13,loses its shape without heat,loses its shape without heat,loses its shape without heat,loses its shape without heat,loses its shape without heat
magnesium oxide,Mg15O15,loses its shape without heat,loses its shape without heat,loses its shape without heat,loses its shape without heat,loses its shape without heat
silver,Ag24,loses its shape without heat,loses its shape without heat,loses its shape without heat,loses its shape without heat,loses its shape without heat
gold,Au26,loses its shape without heat,loses its shape without heat,loses its shape without heat,loses its shape without heat,loses its shape without heat
gold,Au24,loses its shape without heat,loses its shape without heat,loses its shape without heat,loses its shape without heat,loses its shape without heat
silicon carbide,C7H22Si7,holds its shape,holds its shape,holds its shape,holds its shape,holds its shape
silicon carbide,C6H22Si6,holds its shape,holds its shape,holds its shape,bends but holds,bends but holds
table salt,Na19Cl19,holds its shape,rearranges,rearranges,loses its order and sheds a piece,loses its order and sheds a piece
copper,Cu30,loses its shape without heat,loses its shape without heat,loses its shape without heat,loses its shape without heat,loses its shape without heat
calcium oxide,Ca12O12,loses its shape without heat,loses its shape without heat,loses its shape without heat,loses its shape without heat,loses its shape without heat
silver chloride,Ag15Cl15,loses its shape without heat,loses its shape without heat,loses its shape without heat,loses its shape without heat,loses its shape without heat
silicon,H36Si24,holds its shape,holds its shape,holds its shape,holds its shape,holds its shape
copper,Cu26,loses its shape without heat,loses its shape without heat,loses its shape without heat,loses its shape without heat,loses its shape without heat
germanium,Ge10H16,holds its shape,holds its shape,holds its shape,holds its shape,holds its shape
calcium oxide,Ca13O13,loses its shape without heat,loses its shape without heat,loses its shape without heat,loses its shape without heat,loses its shape without heat
magnesium oxide,Mg12O12,bends but holds,bends but holds,bends but holds,folds up,bends but holds
zinc sulfide,Zn12S12,loses its shape without heat,loses its shape without heat,loses its shape without heat,loses its shape without heat,loses its shape without heat
silver,Ag24,loses its shape without heat,loses its shape without heat,loses its shape without heat,loses its shape without heat,loses its shape without heat
germanium,Ge18H26,holds its shape,holds its shape,holds its shape,holds its shape,loses a piece
copper,Cu36,loses its shape without heat,loses its shape without heat,loses its shape without heat,loses its shape without heat,loses its shape without heat
silver,Ag30,loses its shape without heat,loses its shape without heat,loses its shape without heat,loses its shape without heat,loses its shape without heat
magnesium oxide,Mg19O19,bends but holds,bends but holds,rearranges,bends but holds,rearranges
lithium fluoride,Li15F15,bends but holds,bends but holds,loses its order and draws into a ball,loses its order,loses its order and draws into a ball
germanium,Ge18H26,holds its shape,holds its shape,holds its shape,holds its shape,holds its shape
germanium,Ge23H34,holds its shape,holds its shape,holds its shape,holds its shape,loses a piece
silicon carbide,C9H24Si8,holds its shape,holds its shape,holds its shape,holds its shape,holds its shape
silicon,H22Si14,holds its shape,holds its shape,holds its shape,holds its shape,bends but holds
germanium,Ge27H38,holds its shape,holds its shape,holds its shape,bends but holds,loses a piece
copper,Cu26,loses its shape without heat,loses its shape without heat,loses its shape without heat,loses its shape without heat,loses its shape without heat
silver chloride,Ag13Cl13,loses its shape without heat,loses its shape without heat,loses its shape without heat,loses its shape without heat,loses its shape without heat
lithium fluoride,Li16F16,bends but holds,bends but holds,rearranges,loses its order,loses its order
silicon carbide,C6H22Si6,holds its shape,holds its shape,bends but holds,bends but holds,bends but holds
cubic boron nitride,B7H22N7,holds its shape,holds its shape,holds its shape,bends but holds,breaks up
silicon,H22Si12,holds its shape,holds its shape,bends but holds,bends but holds,bends but holds
table salt,Na12Cl12,loses its shape without heat,loses its shape without heat,loses its shape without heat,loses its shape without heat,loses its shape without heat
table salt,Na13Cl13,loses its shape without heat,loses its shape without heat,loses its shape without heat,loses its shape without heat,loses its shape without heat
germanium,Ge10H16,holds its shape,holds its shape,holds its shape,holds its shape,loses a piece
potassium bromide,K15Br15,loses its shape without heat,loses its shape without heat,loses its shape without heat,loses its shape without heat,loses its shape without heat
diamond,C10H16,holds its shape,holds its shape,holds its shape,holds its shape,holds its shape
silver,Ag28,loses its shape without heat,loses its shape without heat,loses its shape without heat,loses its shape without heat,loses its shape without heat
silicon,H38Si27,holds its shape,holds its shape,holds its shape,holds its shape,holds its shape
diamond,C30H38,holds its shape,holds its shape,holds its shape,holds its shape,holds its shape
silicon carbide,C7H22Si7,holds its shape,holds its shape,holds its shape,holds its shape,holds its shape
diamond,C11H20,holds its shape,holds its shape,holds its shape,holds its shape,holds its shape
silicon,H32Si20,holds its shape,holds its shape,holds its shape,holds its shape,holds its shape